Computed reaction enthalpies from bond strengths (isolated molecules, 298.15 K, bond dissociation enthalpies in kJ/mol, ±2 kJ/mol)

CC(C)c1ccc(N)o1 + F (hydrogen fluoride) → CC(C)c1ccc(F)o1 + N (ammonia)
Broken: C-N in CC(C)c1ccc(N)o1 461, F-H in F (hydrogen fluoride) 570
Formed: C-F in CC(C)c1ccc(F)o1 545, N-H in N (ammonia) 449
ΔH = 1031 - 994 = 37 kJ/mol

CC(C)c1ccco1 (2-isopropylfuran) + CCl (chloromethane) → C (methane) + CC(CCl)c1ccco1
Broken: H-C in CC(C)c1ccco1 (2-isopropylfuran) 429, C-Cl in CCl (chloromethane) 350
Formed: H-C in C (methane) 438, C-Cl in CC(CCl)c1ccco1 359
ΔH = 779 - 797 = -18 kJ/mol